Calculated geometry (isolated molecules, Å, at the energy minimum)

25
C8H15ClO
H -2.00 0.30 -1.52
C 1.32 -0.34 -0.81
H 1.27 -1.43 -0.85
C 0.16 -0.27 -3.05
H -1.32 0.11 4.24
H 2.27 -0.05 -1.27
H -2.17 0.04 0.95
C -1.17 -0.14 -0.96
O -1.29 -0.22 3.34
H 2.10 -0.32 1.20
H -0.05 1.34 2.74
C 1.27 0.12 0.64
Cl 1.58 0.30 -3.97
H -0.71 0.09 -3.60
H 0.18 -1.35 -3.09
C -0.06 -0.24 1.30
H -1.30 -1.23 -1.00
H -1.17 1.42 0.52
C -0.09 0.24 2.73
H 0.78 -0.14 3.27
C -1.22 0.32 0.49
H 1.40 1.21 0.68
C 0.16 0.23 -1.62
H -0.15 -1.33 1.32
H 0.24 1.32 -1.64
SMILES: OC[C@@H]1CC[C@@H](CCl)CC1

25
C8H15FO
H -0.14 1.48 3.61
H -0.44 -1.43 1.98
H -1.24 -1.89 0.49
O -0.60 0.83 3.07
H 2.40 -1.67 -1.92
C 0.75 -1.15 0.21
C -1.28 0.22 0.88
C -0.58 -1.14 0.94
C -0.08 0.67 -1.32
H 1.46 -0.49 0.71
H -1.09 2.22 1.61
H -2.28 0.11 1.31
H -1.87 1.66 -0.62
H -0.03 -1.42 -1.77
H 0.59 1.43 -0.90
H 0.46 1.40 1.39
C 1.92 -0.69 -1.97
C -1.42 0.67 -0.57
F 2.79 0.23 -1.38
H 1.80 -0.39 -3.01
H -2.10 -0.01 -1.08
H -0.24 0.95 -2.36
C -0.57 1.26 1.72
C 0.60 -0.69 -1.24
H 1.19 -2.15 0.23
SMILES: OC[C@@H]1CC[C@H](CF)CC1

22
C7H13ClO
H 0.05 1.62 -1.45
H -1.19 1.89 1.36
H 0.81 -0.67 -2.06
Cl 2.84 -2.34 -0.91
C -1.74 1.32 0.61
C 1.32 -0.12 -1.27
H -1.22 -1.21 1.51
C -0.36 -0.71 1.06
H -2.58 0.82 1.10
C -0.82 0.28 -0.00
H 2.37 -0.58 0.54
C 0.38 0.93 -0.68
H 2.19 0.36 -1.72
H 0.16 -0.17 1.85
C 1.76 -1.09 -0.20
H -1.40 -0.26 -0.77
O -2.21 2.17 -0.43
C 0.57 -1.77 0.47
H 0.92 -2.45 1.24
H 0.92 1.52 0.07
H 0.04 -2.36 -0.28
H -2.80 2.82 -0.04
SMILES: OC[C@@H]1CC[C@@H](Cl)CC1

23
C7H14OS
H -1.67 1.39 0.11
H -0.71 3.66 -0.66
H 0.64 -2.71 0.28
H -0.24 -0.13 1.62
C 0.36 -2.11 1.16
H -0.74 -1.22 -1.18
H 1.70 -0.61 -0.69
H 1.98 1.85 -0.68
O -0.81 -2.64 1.76
H -1.94 -1.08 0.10
S -0.35 3.17 -1.85
H 0.80 2.00 0.61
H 0.26 0.96 -2.19
C 1.34 -0.03 0.17
H -2.10 0.85 -1.50
C 1.08 1.40 -0.26
H -0.63 -3.54 2.03
C -1.04 -0.62 -0.31
H 1.20 -2.13 1.86
C -0.05 1.47 -1.28
C 0.08 -0.69 0.73
C -1.31 0.81 -0.74
H 2.14 -0.06 0.92
SMILES: OC[C@@H]1CC[C@@H](S)CC1

32
C11H20O
H -4.46 -0.43 -1.50
H -1.50 0.12 2.27
H 1.46 1.10 -1.57
C 0.46 0.85 1.72
C -2.78 -0.25 -0.06
H 3.98 -1.61 0.06
C 2.10 -0.64 0.46
H -2.85 -0.18 -2.28
O 3.84 -0.03 -1.17
H -3.49 -0.07 0.73
C 1.47 0.76 0.57
C 3.58 -0.60 0.11
C 0.78 1.20 -0.73
H -3.49 -2.35 -0.18
C -3.39 -0.50 -1.41
H -0.26 -0.62 -1.22
H -1.74 1.57 0.27
H 0.18 1.89 1.87
H 0.93 0.51 2.65
C -2.81 -1.64 -0.62
H -0.95 0.83 -1.93
H -0.55 -1.02 1.33
C -1.48 0.51 0.14
C -0.50 0.43 -1.02
H 4.13 -0.05 0.89
H 1.58 -1.25 -0.28
C -0.80 0.04 1.43
H 2.27 1.47 0.79
H -1.88 -2.07 -0.98
H 2.01 -1.16 1.42
H 3.63 0.91 -1.12
H 0.54 2.27 -0.65
SMILES: OCC[C@@H]1CC[C@H](C2CC2)CC1

38
C15H22O
C 0.86 1.97 0.44
C 0.47 -0.44 1.12
H -0.84 0.51 -1.21
H -1.46 -1.20 0.49
H -0.43 2.87 -1.88
C 0.76 -2.51 -0.31
H -1.97 3.27 -1.12
C -0.51 -4.08 -1.65
H 2.30 -1.15 0.25
H -1.12 2.49 1.07
H 1.16 -0.52 -0.93
H -0.29 -2.00 -2.10
H -1.13 -4.28 -2.52
H -0.56 -6.11 -0.95
H 0.55 -1.11 1.99
C -0.89 3.21 -0.94
C -0.04 -2.80 -1.42
H 0.72 4.59 -0.54
C -0.63 2.16 0.14
C -1.25 0.82 -0.25
C 1.09 0.90 1.50
H -0.62 5.28 -1.45
C -1.02 -0.25 0.81
H 1.38 1.70 -0.49
C 0.60 -4.85 0.34
C -0.37 4.60 -0.63
C 1.07 -3.56 0.57
O -0.96 5.17 0.53
H 0.65 1.24 2.44
H 1.31 2.91 0.77
C -0.20 -5.11 -0.77
H -2.33 0.96 -0.41
H 0.86 -5.64 1.02
C 1.24 -1.12 -0.02
H 1.69 -3.36 1.43
H -1.53 0.04 1.73
H 2.16 0.78 1.68
H -0.73 4.61 1.28
SMILES: OCC[C@@H]1CC[C@H](Cc2ccccc2)CC1